Computed conformers of CN(N)c1nnsc1Br (isolated molecules, atoms numbered as in the SMILES, hydrogens last, ±0.4 kJ/mol)

{"conformer": "1", "shape": "C1-N2-N3-H13 150°; C1-N2-C4-N5 114°", "relative_energy_kj_per_mol": 0.0}
{"conformer": "2", "shape": "C1-N2-N3-H13 78°; C1-N2-C4-N5 3°", "relative_energy_kj_per_mol": 1.5}
{"conformer": "3", "shape": "C1-N2-N3-H13 72°; C1-N2-C4-N5 92°", "relative_energy_kj_per_mol": 8.8}
{"conformer": "4", "shape": "C1-N2-N3-H13 163°; C1-N2-C4-N5 -3°", "relative_energy_kj_per_mol": 16.9}